Computed bonds broken and formed (isolated molecules, 298.15 K, bond dissociation enthalpies in kJ/mol, ±1.8 kJ/mol)

O=CCC(=O)O + N → NCC(=O)O + C=O: ΔH 59.3 kJ/mol
  broken: C-C in O=CCC(=O)O 324.1, N-H in N 448.6
  formed: C-N in NCC(=O)O 344.9, C-H in C=O 368.5